## Reaction energies, computed (isolated molecules, 298.15 K, machine-learned potential, ±3 kJ/mol)

reaction	type	reaction enthalpy (kJ/mol)
COOC(C)CC(=O)O + CN (methylamine) → CNC(=O)CC(C)OOC + O (water)	condensation of the acid with methylamine	-31